Computed heats of reaction (gas phase, 298.15 K, from a machine-learned potential, ±3 kJ/mol):

reaction,ΔH (kJ/mol)
NCc1ccc2ccc(C(=O)O)nc2c1 + ClCl → NCc1ccc2c(Cl)cc(C(=O)O)nc2c1 + Cl,-120
ClC=CC1CCC1 + ClCl → ClC=CC1CC(Cl)C1 + Cl,-134
NCc1cccc(C=CCF)c1 + Cl → NCc1cccc(C(Cl)CCF)c1,-57
C#CC=Cc1ccccc1 + [H][H] → C=CC=Cc1ccccc1,-179